Bond lengths and angles (computed, isolated molecules, atoms numbered as in the SMILES, hydrogens last):

OCC1=C[C@H]2CC[C@@H]1C2

bond	length (Å)
O1-C2	1.425
C2-C3	1.487
C3=C4	1.342
C4-C5	1.512
C5-C6	1.555
C6-C7	1.552
C7-C8	1.554
C8-C9	1.535
C8-C3	1.516
C9-C5	1.537

angle	value (degrees)
O1-C2-C3	112.3
C2-C3-C4	128.4
C2-C3-C8	124.1
C4-C3-C8	107.1
C3-C4-C5	107.6
C4-C5-C6	105.8
C4-C5-C9	100.3
C6-C5-C9	100.3
C5-C6-C7	102.8
C6-C7-C8	102.9
C7-C8-C9	100.4
C7-C8-C3	105.4
C9-C8-C3	100.6
C8-C9-C5	93.9

C#CC[C@H]1[C@@H]2CCC[C@H]12

bond	length (Å)
C1#C2	1.205
C2-C3	1.463
C3-C4	1.511
C4-C5	1.501
C5-C6	1.513
C6-C7	1.537
C7-C8	1.537
C8-C9	1.514
C9-C4	1.502
C9-C5	1.513

angle	value (degrees)
C1-C2-C3	178.6
C2-C3-C4	112.2
C3-C4-C5	118.0
C3-C4-C9	118.1
C5-C4-C9	60.5
C4-C5-C6	117.5
C4-C5-C9	59.8
C6-C5-C9	107.9
C5-C6-C7	104.6
C6-C7-C8	105.1
C7-C8-C9	104.6
C8-C9-C4	117.3
C8-C9-C5	107.8
C4-C9-C5	59.7

C#CC[C@@H]1[C@@H]2CCC[C@H]12

bond	length (Å)
C1#C2	1.206
C2-C3	1.464
C3-C4	1.514
C4-C5	1.503
C5-C6	1.515
C6-C7	1.545
C7-C8	1.545
C8-C9	1.516
C9-C4	1.506
C9-C5	1.512

angle	value (degrees)
C1-C2-C3	178.7
C2-C3-C4	111.8
C3-C4-C5	124.0
C3-C4-C9	124.0
C5-C4-C9	60.3
C4-C5-C6	119.2
C4-C5-C9	59.9
C6-C5-C9	108.8
C5-C6-C7	106.7
C6-C7-C8	106.9
C7-C8-C9	106.8
C8-C9-C4	119.5
C8-C9-C5	108.5
C4-C9-C5	59.7

C=C(C)[C@@H]1[C@H]2CCC[C@H]21

bond	length (Å)
C1=C2	1.335
C2-C3	1.501
C2-C4	1.486
C4-C5	1.499
C5-C6	1.515
C6-C7	1.538
C7-C8	1.537
C8-C9	1.513
C9-C4	1.514
C9-C5	1.509

angle	value (degrees)
C1-C2-C3	121.9
C1-C2-C4	123.6
C3-C2-C4	114.6
C2-C4-C5	122.1
C2-C4-C9	118.3
C5-C4-C9	60.1
C4-C5-C6	117.1
C4-C5-C9	60.4
C6-C5-C9	107.7
C5-C6-C7	104.9
C6-C7-C8	105.2
C7-C8-C9	104.7
C8-C9-C4	117.5
C8-C9-C5	108.1